# Geometry, calculated (gas phase, Å, at the energy minimum)

38
C12H19F3N2O2
H -3.306 -2.716 -0.409
H 4.312 3.100 0.429
H -0.809 -2.818 -0.250
C 2.701 1.821 0.955
C -1.346 -1.877 -0.117
C 0.885 -0.690 0.044
H 4.596 1.418 0.019
C 1.881 0.190 -0.713
C -1.277 0.597 -0.483
H 0.559 3.365 -0.261
C -2.692 -1.919 -0.826
H 1.270 -1.713 0.063
F -0.143 -3.182 2.087
N -3.424 -0.667 -0.758
H 1.681 0.112 -1.784
H -2.508 -2.157 -1.877
H 2.406 2.219 -1.111
O -1.581 -1.674 1.306
H 4.696 1.944 1.724
F -2.162 -3.789 1.698
H 0.807 -0.372 1.086
C 0.480 2.285 -0.124
C -0.494 -0.715 -0.611
C -2.621 0.466 -1.199
H -2.440 0.354 -2.274
N -0.594 1.786 -0.966
H -0.350 -0.902 -1.684
H -1.476 0.769 0.579
F -1.743 -2.429 3.319
H 2.891 -0.200 -0.572
H -3.726 -0.513 0.196
O 2.200 1.708 2.052
H -0.309 1.683 -1.932
C 4.176 2.075 0.780
H -3.189 1.384 -1.061
H 0.182 2.124 0.911
C -1.410 -2.745 2.080
C 1.879 1.680 -0.319

Structure: CC(=O)[C@H]1CC[C@@H]2[C@H](CNC[C@@H]2OC(F)(F)F)NC1